**Conformers (computed, gas phase, atoms numbered as in the SMILES, hydrogens last, from a machine-learned potential, ±0.4 kJ/mol)**

CC[C@H]1C[C@@]1(/N=N/c1cnco1)S(N)(=O)=O:

conformer	shape	energy above the lowest (kJ/mol)
1	C1-C2-C3-C4 -158°; C4-C5-N6-N7 -35°; N6-N7-C8-C9 179°; C4-C5-S13-N14 -98°; C5-S13-N14-H27 68°	0.00
2	C1-C2-C3-C4 89°; C4-C5-N6-N7 -34°; N6-N7-C8-C9 179°; C4-C5-S13-N14 -102°; C5-S13-N14-H27 -59°	1.81
3	C1-C2-C3-C4 -157°; C4-C5-N6-N7 -29°; N6-N7-C8-C9 180°; C4-C5-S13-N14 -94°; C5-S13-N14-H27 130°	3.68
4	C1-C2-C3-C4 90°; C4-C5-N6-N7 -21°; N6-N7-C8-C9 -180°; C4-C5-S13-N14 149°; C5-S13-N14-H27 -127°	8.15

CC#C[C@H]1N[C@H]1[C@@H]1CO1:

conformer	shape	energy above the lowest (kJ/mol)
1	N5-C6-C7-C8 -110°	0.00
2	N5-C6-C7-C8 -110°	0.02
3	N5-C6-C7-C8 2°	0.87
4	N5-C6-C7-C8 -116°	1.96

COc1cccc2n[nH]nc12:

conformer	shape	energy above the lowest (kJ/mol)
1	C1-O2-C3-C4 0°	0.00
2	C1-O2-C3-C4 180°	5.89

CC(C)(C)OCCc1cnc[nH]1:

conformer	shape	energy above the lowest (kJ/mol)
1	C1-C2-O5-C6 -175°; C2-O5-C6-C7 -174°; O5-C6-C7-C8 66°; C6-C7-C8-C9 126°; hydrogen bond N12-H···O5 2.24 Å	0.00
2	C1-C2-O5-C6 -52°; C2-O5-C6-C7 -170°; O5-C6-C7-C8 -64°; C6-C7-C8-C9 -130°; hydrogen bond N12-H···O5 2.19 Å	0.15
3	C1-C2-O5-C6 -53°; C2-O5-C6-C7 -167°; O5-C6-C7-C8 -177°; C6-C7-C8-C9 -104°	13.79
4	C1-C2-O5-C6 -150°; C2-O5-C6-C7 -77°; O5-C6-C7-C8 -61°; C6-C7-C8-C9 -148°; hydrogen bond N12-H···O5 2.12 Å	14.56

CS(=O)(=O)/C=C/c1cccc(N)c1:

conformer	shape	energy above the lowest (kJ/mol)
1	C1-S2-C5-C6 111°; C5-C6-C7-C8 170°; C10-C11-N12-H22 157°	0.00
2	C1-S2-C5-C6 -112°; C5-C6-C7-C8 6°; C10-C11-N12-H22 157°	0.01
3	C1-S2-C5-C6 -112°; C5-C6-C7-C8 -5°; C10-C11-N12-H22 157°	0.08

CS(=O)(=O)/C=C\c1cccc(N)c1:

conformer	shape	energy above the lowest (kJ/mol)
1	C1-S2-C5-C6 49°; C5-C6-C7-C8 -139°; C10-C11-N12-H22 159°	0.00
2	C1-S2-C5-C6 -49°; C5-C6-C7-C8 -39°; C10-C11-N12-H22 -27°	3.48
3	C1-S2-C5-C6 154°; C5-C6-C7-C8 -147°; C10-C11-N12-H22 27°	6.34
4	C1-S2-C5-C6 151°; C5-C6-C7-C8 36°; C10-C11-N12-H22 156°	11.74